# Computed proton affinities (gas phase, 298.15 K, from a machine-learned potential, ±0.02 eV)

## CC(=O)c1cc2cccc(C)c2[nH]1

{"ion_formed": "CC(=[OH+])c1cc2cccc(C)c2[nH]1", "atom": "O", "proton_affinity_ev": 9.280}

## CC(=O)c1cc2cccc(CN)c2[nH]1

{"ion_formed": "CC(=O)c1cc2cccc(C[NH3+])c2[nH]1", "atom": "N", "proton_affinity_ev": 9.444}
{"ion_formed": "CC(=[OH+])c1cc2cccc(CN)c2[nH]1", "atom": "O", "proton_affinity_ev": 9.326}

## CC(=O)c1cc2cccc(CO)c2[nH]1

{"ion_formed": "CC(=[OH+])c1cc2cccc(CO)c2[nH]1", "atom": "O", "proton_affinity_ev": 9.352}

## CC(=O)c1cc2cccc(N(C)C)c2[nH]1

{"ion_formed": "CC(=O)c1cc2cccc([NH+](C)C)c2[nH]1", "atom": "N", "proton_affinity_ev": 9.672}
{"ion_formed": "CC(=[OH+])c1cc2cccc(N(C)C)c2[nH]1", "atom": "O", "proton_affinity_ev": 9.358}

## CC(=O)c1cc2cccc(O)c2[nH]1

{"ion_formed": "CC(=[OH+])c1cc2cccc(O)c2[nH]1", "atom": "O", "proton_affinity_ev": 9.253}
{"ion_formed": "CC(=O)c1cc2cccc([OH2+])c2[nH]1", "atom": "O", "proton_affinity_ev": 7.667}

## CC(=O)c1cc2cccc(S)c2[nH]1

{"ion_formed": "CC(=O)c1cc2cccc([SH2+])c2[nH]1", "atom": "S", "proton_affinity_ev": 8.202}

## CC(=O)c1cccc2cc(Br)[nH]c12

{"ion_formed": "CC(=[OH+])c1cccc2cc(Br)[nH]c12", "atom": "O", "proton_affinity_ev": 9.000}